Calculated isomers (isolated molecules, 298.15 K)

**C14H21N3O (±0.8 kcal/mol)**

{"isomer": "c1cc(OCN2CC[C@H]3CCCC[C@@H]3C2)cnn1", "enthalpy_above_the_lowest_of_these_kcal_per_mol": 31.0}
{"isomer": "O=C(C[C@H]1NCC[C@H]2CCCC[C@@H]21)c1ccn[nH]1", "enthalpy_above_the_lowest_of_these_kcal_per_mol": 2.9}
{"isomer": "CC(=O)[C@]1(CN)NCCc2c(C(C)C)cncc21", "enthalpy_above_the_lowest_of_these_kcal_per_mol": 0.0}
{"isomer": "CCOc1cnccc1/C=C/N1CCCCCN1", "enthalpy_above_the_lowest_of_these_kcal_per_mol": 49.3}

**C14H12O2S (±0.3 kcal/mol)**

{"isomer": "O=C(/C=C\\c1cccs1)COc1ccccc1", "enthalpy_above_the_lowest_of_these_kcal_per_mol": 4.4}
{"isomer": "O=C(/C=C/c1cccs1)COc1ccccc1", "enthalpy_above_the_lowest_of_these_kcal_per_mol": 0.0}

**C5H6ClN (±0.17 kcal/mol)**

{"isomer": "C#CC[C@H]1N[C@@H]1Cl", "enthalpy_above_the_lowest_of_these_kcal_per_mol": 0.0}
{"isomer": "C#CC[C@H]1N[C@H]1Cl", "enthalpy_above_the_lowest_of_these_kcal_per_mol": 0.7}